**Computed bond lengths and angles (isolated molecules, atoms numbered as in the SMILES, hydrogens last)**

**Cc1ccc(-c2ncccc2CN)cc1**

bond: length (Å)
- C1-C2: 1.502
- C2:C3: 1.397
- C3:C4: 1.386
- C4:C5: 1.398
- C5-C6: 1.484
- C6:N7: 1.343
- N7:C8: 1.331
- C8:C9: 1.388
- C9:C10: 1.385
- C10:C11: 1.392
- C11-C12: 1.505
- C12-N13: 1.468
- C5:C14: 1.395
- C14:C15: 1.392
- C15:C2: 1.392
- C11:C6: 1.408

angle: value (degrees)
- C1-C2-C3: 120.7
- C1-C2-C15: 121.2
- C3-C2-C15: 118.1
- C2-C3-C4: 121.0
- C3-C4-C5: 120.6
- C4-C5-C6: 118.9
- C4-C5-C14: 118.7
- C6-C5-C14: 122.5
- C5-C6-N7: 114.6
- C5-C6-C11: 123.4
- N7-C6-C11: 122.0
- C6-N7-C8: 119.0
- N7-C8-C9: 123.4
- C8-C9-C10: 117.6

**CC(=O)/C=C(/O)C(C)(C)C**

bond: length (Å)
- C1-C2: 1.513
- C2=O3: 1.220
- C2-C4: 1.466
- C4=C5: 1.356
- C5-O6: 1.356
- C5-C7: 1.519
- C7-C8: 1.532
- C7-C9: 1.533
- C7-C10: 1.531

angle: value (degrees)
- C1-C2-O3: 120.3
- C1-C2-C4: 114.0
- O3-C2-C4: 125.7
- C2-C4-C5: 131.1
- C4-C5-O6: 118.2
- C4-C5-C7: 130.0
- O6-C5-C7: 111.8
- C5-C7-C8: 109.6
- C5-C7-C9: 109.3
- C5-C7-C10: 110.6
- C8-C7-C9: 110.8
- C8-C7-C10: 108.1
- C9-C7-C10: 108.3

**COc1ccc([C@H](c2ccccc2)[C@@H]2CO2)cc1**

bond: length (Å)
- C1-O2: 1.414
- O2-C3: 1.360
- C3:C4: 1.389
- C4:C5: 1.398
- C5:C6: 1.388
- C6-C7: 1.516
- C7-C8: 1.514
- C8:C9: 1.395
- C9:C10: 1.390
- C10:C11: 1.392
- C11:C12: 1.389
- C12:C13: 1.392
- C7-C14: 1.514
- C14-C15: 1.461
- C15-O16: 1.432
- C6:C17: 1.400
- C17:C18: 1.381
- C18:C3: 1.397
- C13:C8: 1.394
- O16-C14: 1.430

angle: value (degrees)
- C1-O2-C3: 116.7
- O2-C3-C4: 124.6
- O2-C3-C18: 115.8
- C4-C3-C18: 119.6
- C3-C4-C5: 119.7
- C4-C5-C6: 121.3
- C5-C6-C7: 122.8
- C5-C6-C17: 118.1
- C7-C6-C17: 119.1
- C6-C7-C8: 111.7
- C6-C7-C14: 111.9
- C8-C7-C14: 112.6
- C7-C8-C9: 120.9
- C7-C8-C13: 120.2

**O=[N+]([O-])Cc1nnc(B(O)O)[nH]1**

bond: length (Å)
- O1=N2: 1.214
- N2-O3: 1.225
- N2-C4: 1.500
- C4-C5: 1.484
- C5:N6: 1.312
- N6:N7: 1.372
- N7:C8: 1.318
- C8-B9: 1.559
- B9-O10: 1.356
- B9-O11: 1.351
- C8:N12: 1.363
- N12:C5: 1.354

angle: value (degrees)
- O1-N2-O3: 125.7
- O1-N2-C4: 117.9
- O3-N2-C4: 116.4
- N2-C4-C5: 111.8
- C4-C5-N6: 123.2
- C4-C5-N12: 126.0
- N6-C5-N12: 110.7
- C5-N6-N7: 106.7
- N6-N7-C8: 108.2
- N7-C8-B9: 123.1
- N7-C8-N12: 109.1
- B9-C8-N12: 127.7
- C8-B9-O10: 118.1
- C8-B9-O11: 119.8

**CP(C)c1nnccc1[C@H](C#N)c1cnn[nH]1**

bond: length (Å)
- C1-P2: 1.830
- P2-C3: 1.829
- P2-C4: 1.852
- C4:N5: 1.338
- N5:N6: 1.328
- N6:C7: 1.331
- C7:C8: 1.390
- C8:C9: 1.381
- C9-C10: 1.525
- C10-C11: 1.467
- C11#N12: 1.156
- C10-C13: 1.502
- C13:C14: 1.371
- C14:N15: 1.362
- N15:N16: 1.302
- N16:N17: 1.340
- C9:C4: 1.404
- N17:C13: 1.351

angle: value (degrees)
- C1-P2-C3: 100.6
- C1-P2-C4: 98.9
- C3-P2-C4: 99.4
- P2-C4-N5: 114.9
- P2-C4-C9: 123.1
- N5-C4-C9: 122.0
- C4-N5-N6: 121.2
- N5-N6-C7: 118.7
- N6-C7-C8: 123.6
- C7-C8-C9: 117.7
- C8-C9-C10: 121.6
- C8-C9-C4: 116.8
- C10-C9-C4: 121.6
- C9-C10-C11: 110.5